Calculated reaction thermochemistry (isolated molecules, 298.15 K, from a machine-learned potential, ±0.7 kcal/mol):

reaction	type	reaction enthalpy (kcal/mol)	Gibbs energy of reaction (kcal/mol)
CSC1CCN(C(F)(F)F)CC1 + OO ⇌ CS(=O)C1CCN(C(F)(F)F)CC1 + O	oxidation of the sulfur atom with hydrogen peroxide	-51.9	-50.2
CSC1CCN(C(F)(F)F)CC1 + ClCl ⇌ CSC1CCN(C(F)(F)F)CC1Cl + Cl	chlorination of a saturated carbon	-29.3	-28.6
CSC1CCN(C(F)(F)F)CC1 + ClCl ⇌ CSC1(Cl)CCN(C(F)(F)F)CC1 + Cl	chlorination of a saturated carbon	-31.3	-30.1
COC1CCC(SC)C1 + OO ⇌ COC1CCC(S(C)=O)C1 + O	oxidation of the sulfur atom with hydrogen peroxide	-54.4	-52.8
COC1CCC(SC)C1 + ClCl ⇌ COC1CC(Cl)C(SC)C1 + Cl	chlorination of a saturated carbon	-30.8	-30.2
COC1CCC(SC)C1 + ClCl ⇌ COC1CC(SC)CC1Cl + Cl	chlorination of a saturated carbon	-30.8	-29.9